Calculated geometry of O=C(/C=C(\O)CO)CCl, C5H7ClO3 (gas phase, Å, at the energy minimum):

16
O=C(/C=C(\O)CO)CCl C5H7ClO3
O -0.8002 -2.0224 -0.6425
C -0.0314 -1.4672 0.1546
C 0.1274 -0.0427 0.2236
C -0.5864 0.7502 -0.6217
O -1.4313 0.2832 -1.5249
C -0.5062 2.2487 -0.6352
O 0.4712 2.7772 0.2255
C 0.7031 -2.3871 1.1090
Cl 2.2059 -1.7211 1.7816
H 0.7857 0.4085 0.9444
H -1.4228 -0.7039 -1.4227
H -0.3686 2.5677 -1.6715
H -1.4676 2.6397 -0.3034
H 1.3365 2.5892 -0.1430
H 0.9413 -3.3051 0.5829
H 0.0432 -2.6149 1.9432

Rotational constants (GHz): 1.949, 0.802, 0.577